Calculated reaction energies (gas phase, 298.15 K, ±2 to 5 kJ/mol)

reaction                                                                                           reaction enthalpy (kJ/mol)
N#Cc1ccc(C2C3C(CCO)C23)cc1 = N#Cc1ccc(C2C3C(CC=O)C23)cc1 + [H][H]                                  74.0
N#Cc1ccc(C2C3C(CCO)C23)cc1 + C = CC1C2C(c3ccc(C#N)cc3)C12 + CCO                                    9.2
CC(=O)Oc1ccc([N+](=O)[O-])nc1 + C = CC + O=COc1ccc([N+](=O)[O-])nc1                                47.0
CC(=O)Oc1ccc([N+](=O)[O-])nc1 + O = CC(=O)O + O=[N+]([O-])c1ccc(O)cn1                              -12.8
C=C(C)C(Cl)CC = C=C(C)C=CC + Cl                                                                    46.4
C=C(C)C(Cl)CC + ClCl = C=C(C)C(Cl)(Cl)CC + Cl                                                      -110.2
CCNS(=O)(=O)c1cccc(-c2ccccc2)c1 + ClCl = CCNS(=O)(=O)c1cccc(-c2ccccc2Cl)c1 + Cl                    -117.8
CCNS(=O)(=O)c1cccc(-c2ccccc2)c1 + O[N+](=O)[O-] = CCNS(=O)(=O)c1cccc(-c2ccccc2)c1[N+](=O)[O-] + O  -96.5